Conformers (calculated, gas phase, atoms numbered as in the SMILES, hydrogens last, machine-learned potential, ±0.4 kJ/mol)

C/C=N/CCOC:

conformer,shape,relative energy (kJ/mol)
1,C2-N3-C4-C5 -110°; N3-C4-C5-O6 70°; C4-C5-O6-C7 -175°,0.0
2,C2-N3-C4-C5 109°; N3-C4-C5-O6 -66°; C4-C5-O6-C7 -78°,5.8
3,C2-N3-C4-C5 120°; N3-C4-C5-O6 179°; C4-C5-O6-C7 -76°,7.4
4,C2-N3-C4-C5 -179°; N3-C4-C5-O6 180°; C4-C5-O6-C7 -180°,8.7

C/C=N\CCOC:

conformer,shape,relative energy (kJ/mol)
1,C2-N3-C4-C5 -96°; N3-C4-C5-O6 71°; C4-C5-O6-C7 -176°,0.0
2,C2-N3-C4-C5 180°; N3-C4-C5-O6 180°; C4-C5-O6-C7 180°,2.1
3,C2-N3-C4-C5 98°; N3-C4-C5-O6 175°; C4-C5-O6-C7 -178°,4.9
4,C2-N3-C4-C5 95°; N3-C4-C5-O6 -71°; C4-C5-O6-C7 -85°,5.9